## Proton affinities, calculated (gas phase, 298.15 K, ±0.02 eV)

### CC(C)(C)C=CCO

ion formed	atom	proton affinity (eV)
CC(C)(C)C=CC[OH2+]	O	8.346

### O=C1CC1OC(F)(F)F

ion formed	atom	proton affinity (eV)
O=C1CC1[OH+]C(F)(F)F	O	6.797

### COC(CC(=O)O)OC

ion formed	atom	proton affinity (eV)
COC(CC(O)=[OH+])OC	O	8.986
COC(CC(=O)O)[OH+]C	O	8.980

### NC(=O)c1nnn[nH]1

ion formed	atom	proton affinity (eV)
NC(=O)c1n[nH+]n[nH]1	N	8.642
NC(=O)c1[nH]nn[nH+]1	N	8.464
NC(=[OH+])c1nnn[nH]1	O	8.142
NC(=O)c1nn[nH+][nH]1	N	8.026

### OOCCC1CCC1

ion formed	atom	proton affinity (eV)
O[OH+]CCC1CCC1	O	8.086
[OH2+]OCCC1CCC1	O	7.632

### CCC(=O)N(C)CC=O

ion formed	atom	proton affinity (eV)
CCC(=[OH+])N(C)CC=O	O	9.427

### CS(=O)COS(C)(=O)=O

ion formed	atom	proton affinity (eV)
CS(=[OH+])COS(C)(=O)=O	O	9.256

### [N-]=[N+]=NC(=O)CCl

ion formed	atom	proton affinity (eV)
[N-]=[N+]=NC(=[OH+])CCl	O	8.326